Reaction enthalpies from bond strengths, calculated (isolated molecules, 298.15 K, bond dissociation enthalpies in kJ/mol, ±3 kJ/mol):

CN(C)c1cccc(NC(=O)CF)c1 + ClCl (chlorine) -> Cl (hydrogen chloride) + CN(CCl)c1cccc(NC(=O)CF)c1: ΔH -136.9 kJ/mol
  broken: H-C in CN(C)c1cccc(NC(=O)CF)c1 376.9, Cl-Cl in ClCl (chlorine) 242.0
  formed: H-Cl in Cl (hydrogen chloride) 431.1, C-Cl in CN(CCl)c1cccc(NC(=O)CF)c1 324.7

CN(C)c1cccc(NC(=O)C[N+](=O)[O-])c1 + Cl (hydrogen chloride) -> CN(C)c1cccc(Cl)c1 + NC(=O)C[N+](=O)[O-]: ΔH 19.5 kJ/mol
  broken: C-N in CN(C)c1cccc(NC(=O)C[N+](=O)[O-])c1 476.1, Cl-H in Cl (hydrogen chloride) 431.1
  formed: C-Cl in CN(C)c1cccc(Cl)c1 406.2, N-H in NC(=O)C[N+](=O)[O-] 481.5